## Bond strengths, computed (gas phase, 298.15 K, ±2 kJ/mol)

### COC(CC=O)Cc1ccc(C)cc1

bond: radicals formed | bond dissociation enthalpy (kJ/mol)
- C-O: methyl radical, [CH3] + Cc1ccc(CC([O])CC=O)cc1 | 349.2
- C-O: methoxy radical, C[O] + Cc1ccc(C[CH]CC=O)cc1 | 359.9
- C-C: CO[CH]Cc1ccc(C)cc1 + [CH2]C=O | 332.8
- C-C: [CH2]C(Cc1ccc(C)cc1)OC + formyl radical, [CH]=O | 352.7
- C-C: CO[CH]CC=O + [CH2]c1ccc(C)cc1 | 308.9
- C-C: [CH2]C(CC=O)OC + Cc1cc[c]cc1 | 435.0
- C-C: COC(CC=O)Cc1cc[c]cc1 + methyl radical, [CH3] | 432.5
- C-H: [CH2]OC(CC=O)Cc1ccc(C)cc1 + hydrogen atom, [H] | 400.9
- C-H: CO[C](CC=O)Cc1ccc(C)cc1 + hydrogen atom, [H] | 396.9
- C-H: COC([CH]C=O)Cc1ccc(C)cc1 + hydrogen atom, [H] | 384.3
- C-H: COC(C[C]=O)Cc1ccc(C)cc1 + hydrogen atom, [H] | 373.6
- C-H: COC([CH]c1ccc(C)cc1)CC=O + hydrogen atom, [H] | 375.4
- C-H: COC(CC=O)Cc1[c]cc(C)cc1 + hydrogen atom, [H] | 470.3
- C-H: COC(CC=O)Cc1c[c]c(C)cc1 + hydrogen atom, [H] | 470.6
- C-H: [CH2]c1ccc(CC(CC=O)OC)cc1 + hydrogen atom, [H] | 374.3

### COCC(C)CC=O

- C-O: methyl radical, [CH3] + CC(C[O])CC=O | 347.9
- C-O: methoxy radical, C[O] + [CH2]C(C)CC=O | 362.8
- C-C: [CH2]OC + C[CH]CC=O | 359.2
- C-C: COC[CH]CC=O + methyl radical, [CH3] | 374.6
- C-C: C[CH]COC + [CH2]C=O | 346.8
- C-C: [CH2]C(C)COC + formyl radical, [CH]=O | 352.4
- C-H: [CH2]OCC(C)CC=O + hydrogen atom, [H] | 402.4
- C-H: CO[CH]C(C)CC=O + hydrogen atom, [H] | 398.9
- C-H: COC[C](C)CC=O + hydrogen atom, [H] | 407.2
- C-H: [CH2]C(CC=O)COC + hydrogen atom, [H] | 426.7
- C-H: COCC(C)[CH]C=O + hydrogen atom, [H] | 381.5
- C-H: COCC(C)C[C]=O + hydrogen atom, [H] | 372.5

### COCC(CC=O)CC(C)(C)C

- C-O: methyl radical, [CH3] + CC(C)(C)CC(C[O])CC=O | 349.3
- C-O: methoxy radical, C[O] + [CH2]C(CC=O)CC(C)(C)C | 360.9
- C-C: [CH2]OC + CC(C)(C)C[CH]CC=O | 351.0
- C-C: COC[CH]CC(C)(C)C + [CH2]C=O | 337.7
- C-C: [CH2]C(COC)CC(C)(C)C + formyl radical, [CH]=O | 350.9
- C-C: COC[CH]CC=O + [CH2]C(C)(C)C | 364.8
- C-C: [CH2]C(CC=O)COC + tert-butyl radical, C[C](C)C | 354.3
- C-C: COCC(CC=O)C[C](C)C + methyl radical, [CH3] | 357.3
- C-H: [CH2]OCC(CC=O)CC(C)(C)C + hydrogen atom, [H] | 402.5
- C-H: CO[CH]C(CC=O)CC(C)(C)C + hydrogen atom, [H] | 397.0
- C-H: COC[C](CC=O)CC(C)(C)C + hydrogen atom, [H] | 398.9
- C-H: COCC([CH]C=O)CC(C)(C)C + hydrogen atom, [H] | 376.4
- C-H: COCC(C[C]=O)CC(C)(C)C + hydrogen atom, [H] | 372.9
- C-H: COCC([CH]C(C)(C)C)CC=O + hydrogen atom, [H] | 410.3
- C-H: [CH2]C(C)(C)CC(CC=O)COC + hydrogen atom, [H] | 427.2

### COCC(CC=O)OC

- C-O: methyl radical, [CH3] + COC(C[O])CC=O | 346.9
- C-O: methoxy radical, C[O] + [CH2]C(CC=O)OC | 355.0
- C-C: [CH2]OC + CO[CH]CC=O | 340.0
- C-C: CO[CH]COC + [CH2]C=O | 328.3
- C-C: [CH2]C(COC)OC + formyl radical, [CH]=O | 349.6
- C-O: COC[CH]CC=O + methoxy radical, C[O] | 355.4
- C-O: COCC([O])CC=O + methyl radical, [CH3] | 341.2
- C-H: [CH2]OCC(CC=O)OC + hydrogen atom, [H] | 403.4
- C-H: CO[CH]C(CC=O)OC + hydrogen atom, [H] | 394.0
- C-H: COC[C](CC=O)OC + hydrogen atom, [H] | 390.7
- C-H: COCC([CH]C=O)OC + hydrogen atom, [H] | 383.4
- C-H: COCC(C[C]=O)OC + hydrogen atom, [H] | 373.8
- C-H: [CH2]OC(CC=O)COC + hydrogen atom, [H] | 397.9

### COCC(CC=O)SC

- C-O: methyl radical, [CH3] + CSC(C[O])CC=O | 344.7
- C-O: methoxy radical, C[O] + [CH2]C(CC=O)SC | 357.2
- C-C: [CH2]OC + CS[CH]CC=O | 330.3
- C-C: COC[CH]SC + [CH2]C=O | 315.0
- C-C: [CH2]C(COC)SC + formyl radical, [CH]=O | 348.3
- C-S: COC[CH]CC=O + C[S] | 301.4
- C-S: COCC([S])CC=O + methyl radical, [CH3] | 304.6
- C-H: [CH2]OCC(CC=O)SC + hydrogen atom, [H] | 404.6
- C-H: CO[CH]C(CC=O)SC + hydrogen atom, [H] | 393.5
- C-H: COC[C](CC=O)SC + hydrogen atom, [H] | 382.8
- C-H: COCC([CH]C=O)SC + hydrogen atom, [H] | 375.3
- C-H: COCC(C[C]=O)SC + hydrogen atom, [H] | 374.2
- C-H: [CH2]SC(CC=O)COC + hydrogen atom, [H] | 393.0

### COCC(CC=O)[Si](C)(C)C

- C-O: methyl radical, [CH3] + C[Si](C)(C)C(C[O])CC=O | 350.6
- C-O: methoxy radical, C[O] + [CH2]C(CC=O)[Si](C)(C)C | 357.5
- C-C: [CH2]OC + C[Si](C)(C)[CH]CC=O | 350.8
- C-C: COC[CH][Si](C)(C)C + [CH2]C=O | 331.0
- C-C: [CH2]C(COC)[Si](C)(C)C + formyl radical, [CH]=O | 344.0
- C-Si: COC[CH]CC=O + C[Si](C)C | 373.1
- C-Si: COCC(CC=O)[Si](C)C + methyl radical, [CH3] | 387.9
- C-H: [CH2]OCC(CC=O)[Si](C)(C)C + hydrogen atom, [H] | 402.8
- C-H: CO[CH]C(CC=O)[Si](C)(C)C + hydrogen atom, [H] | 397.2
- C-H: COC[C](CC=O)[Si](C)(C)C + hydrogen atom, [H] | 401.9
- C-H: COCC([CH]C=O)[Si](C)(C)C + hydrogen atom, [H] | 367.7
- C-H: COCC(C[C]=O)[Si](C)(C)C + hydrogen atom, [H] | 372.0
- C-H: [CH2][Si](C)(C)C(CC=O)COC + hydrogen atom, [H] | 422.5

### COCCC(CC=O)c1ccc(OC)cc1

- C-O: methyl radical, [CH3] + COc1ccc(C(CC=O)CC[O])cc1 | 352.9
- C-O: methoxy radical, C[O] + [CH2]CC(CC=O)c1ccc(OC)cc1 | 362.3
- C-C: [CH2]OC + [CH2]C(CC=O)c1ccc(OC)cc1 | 366.0
- C-C: [CH2]COC + COc1ccc([CH]CC=O)cc1 | 327.1
- C-C: COCC[CH]c1ccc(OC)cc1 + [CH2]C=O | 296.0
- C-C: [CH2]C(CCOC)c1ccc(OC)cc1 + formyl radical, [CH]=O | 348.5
- C-C: COCC[CH]CC=O + COc1cc[c]cc1 | 426.1
- C-O: COCCC(CC=O)c1cc[c]cc1 + methoxy radical, C[O] | 426.5
- C-O: COCCC(CC=O)c1ccc([O])cc1 + methyl radical, [CH3] | 269.6
- C-H: [CH2]OCCC(CC=O)c1ccc(OC)cc1 + hydrogen atom, [H] | 403.3
- C-H: CO[CH]CC(CC=O)c1ccc(OC)cc1 + hydrogen atom, [H] | 400.0
- C-H: COC[CH]C(CC=O)c1ccc(OC)cc1 + hydrogen atom, [H] | 420.9
- C-H: COCC[C](CC=O)c1ccc(OC)cc1 + hydrogen atom, [H] | 368.3
- C-H: COCCC([CH]C=O)c1ccc(OC)cc1 + hydrogen atom, [H] | 382.1
- C-H: COCCC(C[C]=O)c1ccc(OC)cc1 + hydrogen atom, [H] | 373.3
- C-H: COCCC(CC=O)c1[c]cc(OC)cc1 + hydrogen atom, [H] | 468.5
- C-H: COCCC(CC=O)c1c[c]c(OC)cc1 + hydrogen atom, [H] | 468.6
- C-H: [CH2]Oc1ccc(C(CC=O)CCOC)cc1 + hydrogen atom, [H] | 408.0

### COc1ccc(C(CC=O)CCC(C)=O)cc1

- C-O: methyl radical, [CH3] + CC(=O)CCC(CC=O)c1ccc([O])cc1 | 267.5
- C-O: methoxy radical, C[O] + CC(=O)CCC(CC=O)c1cc[c]cc1 | 425.8
- C-C: COc1cc[c]cc1 + CC(=O)CC[CH]CC=O | 435.0
- C-C: COc1ccc([CH]CCC(C)=O)cc1 + [CH2]C=O | 296.9
- C-C: [CH2]C(CCC(C)=O)c1ccc(OC)cc1 + formyl radical, [CH]=O | 350.3
- C-C: COc1ccc([CH]CC=O)cc1 + [CH2]CC(C)=O | 326.0
- C-C: [CH2]C(CC=O)c1ccc(OC)cc1 + [CH2]C(C)=O | 357.4
- C-C: [CH2]CC(CC=O)c1ccc(OC)cc1 + acetyl radical, C[C]=O | 355.3
- C-C: COc1ccc(C(CC=O)CC[C]=O)cc1 + methyl radical, [CH3] | 357.7
- C-H: [CH2]Oc1ccc(C(CC=O)CCC(C)=O)cc1 + hydrogen atom, [H] | 407.7
- C-H: COc1[c]cc(C(CC=O)CCC(C)=O)cc1 + hydrogen atom, [H] | 470.4
- C-H: COc1c[c]c(C(CC=O)CCC(C)=O)cc1 + hydrogen atom, [H] | 468.7
- C-H: COc1ccc([C](CC=O)CCC(C)=O)cc1 + hydrogen atom, [H] | 365.3
- C-H: COc1ccc(C([CH]C=O)CCC(C)=O)cc1 + hydrogen atom, [H] | 376.3
- C-H: COc1ccc(C(C[C]=O)CCC(C)=O)cc1 + hydrogen atom, [H] | 376.3
- C-H: COc1ccc(C([CH]CC(C)=O)CC=O)cc1 + hydrogen atom, [H] | 414.2
- C-H: COc1ccc(C(C[CH]C(C)=O)CC=O)cc1 + hydrogen atom, [H] | 388.9
- C-H: [CH2]C(=O)CCC(CC=O)c1ccc(OC)cc1 + hydrogen atom, [H] | 405.0